**Bond dissociation enthalpies (calculated, gas phase, 298.15 K, from a machine-learned potential, ±0.5 kcal/mol)**

C=C(C)CN(C=O)CN

{"bond": "C-H", "radicals_formed": "[CH]=C(C)CN(C=O)CN + [H]", "bond_dissociation_enthalpy_kcal_per_mol": 112.2}
{"bond": "N-H", "radicals_formed": "C=C(C)CN(C=O)C[NH] + [H]", "bond_dissociation_enthalpy_kcal_per_mol": 101.8}
{"bond": "C-C", "radicals_formed": "C=[C]CN(C=O)CN + [CH3]", "bond_dissociation_enthalpy_kcal_per_mol": 101.6}
{"bond": "C-N", "radicals_formed": "C=C(C)C[N]CN + [CH]=O", "bond_dissociation_enthalpy_kcal_per_mol": 94.7}
{"bond": "C-H", "radicals_formed": "C=C(C)CN([C]=O)CN + [H]", "bond_dissociation_enthalpy_kcal_per_mol": 94.1}
{"bond": "C-C", "radicals_formed": "C=[C]C + [CH2]N(C=O)CN", "bond_dissociation_enthalpy_kcal_per_mol": 92.2}
{"bond": "C-H", "radicals_formed": "C=C(C)CN([CH]N)C=O + [H]", "bond_dissociation_enthalpy_kcal_per_mol": 92.1}
{"bond": "C-N", "radicals_formed": "C=C(C)C[N]C=O + [CH2]N", "bond_dissociation_enthalpy_kcal_per_mol": 90.5}
{"bond": "C-H", "radicals_formed": "[CH2]C(=C)CN(C=O)CN + [H]", "bond_dissociation_enthalpy_kcal_per_mol": 89.5}
{"bond": "C-H", "radicals_formed": "C=C(C)[CH]N(C=O)CN + [H]", "bond_dissociation_enthalpy_kcal_per_mol": 85.8}
{"bond": "C-N", "radicals_formed": "[CH2]N(C=O)CC(=C)C + [NH2]", "bond_dissociation_enthalpy_kcal_per_mol": 82.1}
{"bond": "C-N", "radicals_formed": "[CH2]C(=C)C + NC[N]C=O", "bond_dissociation_enthalpy_kcal_per_mol": 81.2}

C=CCCN(C)C=O

{"bond": "C-H", "radicals_formed": "[CH]=CCCN(C)C=O + [H]", "bond_dissociation_enthalpy_kcal_per_mol": 111.0}
{"bond": "C-H", "radicals_formed": "C=[C]CCN(C)C=O + [H]", "bond_dissociation_enthalpy_kcal_per_mol": 107.7}
{"bond": "C-C", "radicals_formed": "[CH]=C + [CH2]CN(C)C=O", "bond_dissociation_enthalpy_kcal_per_mol": 101.3}
{"bond": "C-H", "radicals_formed": "C=CCCN(C)[C]=O + [H]", "bond_dissociation_enthalpy_kcal_per_mol": 94.6}
{"bond": "C-N", "radicals_formed": "[CH2]CC=C + C[N]C=O", "bond_dissociation_enthalpy_kcal_per_mol": 94.1}
{"bond": "C-N", "radicals_formed": "C=CCC[N]C + [CH]=O", "bond_dissociation_enthalpy_kcal_per_mol": 94.0}
{"bond": "C-H", "radicals_formed": "C=CC[CH]N(C)C=O + [H]", "bond_dissociation_enthalpy_kcal_per_mol": 93.6}
{"bond": "C-H", "radicals_formed": "[CH2]N(C=O)CCC=C + [H]", "bond_dissociation_enthalpy_kcal_per_mol": 93.3}
{"bond": "C-N", "radicals_formed": "C=CCC[N]C=O + [CH3]", "bond_dissociation_enthalpy_kcal_per_mol": 93.0}
{"bond": "C-H", "radicals_formed": "C=C[CH]CN(C)C=O + [H]", "bond_dissociation_enthalpy_kcal_per_mol": 85.9}
{"bond": "C-C", "radicals_formed": "[CH2]C=C + [CH2]N(C)C=O", "bond_dissociation_enthalpy_kcal_per_mol": 68.4}

C=CCN(C)C=O

{"bond": "C-H", "radicals_formed": "[CH]=CCN(C)C=O + [H]", "bond_dissociation_enthalpy_kcal_per_mol": 111.1}
{"bond": "C-H", "radicals_formed": "C=[C]CN(C)C=O + [H]", "bond_dissociation_enthalpy_kcal_per_mol": 109.2}
{"bond": "C-H", "radicals_formed": "C=CCN(C)[C]=O + [H]", "bond_dissociation_enthalpy_kcal_per_mol": 94.3}
{"bond": "C-N", "radicals_formed": "C=CC[N]C + [CH]=O", "bond_dissociation_enthalpy_kcal_per_mol": 94.3}
{"bond": "C-H", "radicals_formed": "[CH2]N(C=O)CC=C + [H]", "bond_dissociation_enthalpy_kcal_per_mol": 93.6}
{"bond": "C-C", "radicals_formed": "[CH]=C + [CH2]N(C)C=O", "bond_dissociation_enthalpy_kcal_per_mol": 93.4}
{"bond": "C-N", "radicals_formed": "C=CC[N]C=O + [CH3]", "bond_dissociation_enthalpy_kcal_per_mol": 93.1}
{"bond": "C-H", "radicals_formed": "C=C[CH]N(C)C=O + [H]", "bond_dissociation_enthalpy_kcal_per_mol": 83.2}
{"bond": "C-N", "radicals_formed": "[CH2]C=C + C[N]C=O", "bond_dissociation_enthalpy_kcal_per_mol": 78.7}